A distorted molecule: calculated positions (Å), displacements from the relaxed shape (Å), forces (eV/Å, ±0.009) and work on the way back, half of force times distance (eV); atoms in the order of the SMILES, hydrogens last

C[Si](C)(C)CCC(Br)Br:

{"atoms": ["C", "Si", "C", "C", "C", "C", "C", "Br", "Br", "H", "H", "H", "H", "H", "H", "H", "H", "H", "H", "H", "H", "H", "H"],
 "positions": [[-0.28, -0.66, 2.24], [0.79, -0.55, 0.55], [1.82, 0.96, 0.67], [1.77, -2.02, 0.44], [-0.41, -0.26, -0.84], [-1.35, 0.96, -0.81], [-2.28, 1.12, -1.96], [-3.58, 2.47, -1.72], [-1.27, 1.41, -3.61], [-1.01, -1.42, 2.05], [-0.74, 0.31, 2.4], [0.36, -0.8, 3.1], [1.39, 1.93, 0.86], [2.62, 0.87, 1.61], [2.53, 1.12, -0.18], [2.36, -1.99, -0.53], [2.44, -2.16, 1.21], [1.09, -2.93, 0.37], [0.26, -0.26, -1.79], [-0.94, -1.14, -0.93], [-0.76, 1.91, -0.73], [-1.95, 0.84, 0.15], [-2.94, 0.12, -2.19]],
 "displacements": [[-0.01, -0.08, 0.08], [0.04, -0.07, -0.05], [-0.08, -0.03, -0.04], [0.04, 0.03, 0.06], [-0.02, 0.01, 0.04], [-0.05, 0.01, -0.01], [-0.05, 0.05, 0.03], [-0.05, -0.01, -0.02], [-0.03, -0.01, 0.01], [-0.02, -0.02, -0.07], [0.09, -0.03, 0.06], [0.0, -0.05, 0.06], [0.04, 0.01, 0.01], [0.03, -0.01, 0.06], [0.03, 0.03, 0.02], [0.03, 0.02, 0.0], [0.03, 0.05, -0.01], [0.01, -0.01, 0.06], [0.03, -0.05, -0.01], [0.05, 0.04, 0.05], [-0.03, 0.04, -0.03], [-0.01, -0.04, 0.06], [-0.14, -0.05, -0.02]],
 "forces": [[1.53, 1.26, -1.86], [-2.22, 2.24, 2.69], [4.03, 0.27, 1.78], [-0.88, -2.21, -3.81], [1.99, 1.24, -1.93], [0.55, 0.01, 2.0], [-1.42, -3.32, -1.49], [-0.33, 0.64, 0.2], [-0.16, 0.04, 0.17], [-0.62, -0.61, 0.46], [-0.36, -0.05, -0.17], [0.08, -0.61, 0.15], [-0.76, 0.33, 0.01], [-1.98, -0.04, -2.12], [-0.63, -0.29, 0.35], [-0.54, -0.22, 1.01], [1.49, -0.24, 1.93], [0.91, 0.98, 0.12], [-0.99, 0.24, 1.17], [-1.55, -1.83, -0.31], [-0.37, -0.61, 0.11], [0.44, 0.45, -1.13], [1.8, 2.36, 0.67]],
 "work": [[0.13], [0.19], [0.2], [0.17], [0.05], [0.02], [0.07], [0.0], [0.0], [0.0], [0.02], [-0.02], [0.01], [0.09], [0.01], [0.01], [-0.01], [0.0], [0.03], [0.08], [0.01], [0.05], [0.19]]}

Sum of the work: 1.30 eV. Energy above the relaxed shape: 1.36 eV